Calculated isomers of C9H7BrFN (isolated molecules, 298.15 K, ±0.02 eV):

| isomer | relative enthalpy (eV) |
| --- | --- |
| Fc1ccc(/N=C/C=C\Br)cc1 | 0.856 |
| N#C[C@H](Br)Cc1ccc(F)cc1 | 0.135 |
| N#CC[C@H](Br)c1ccc(F)cc1 | 0.000 |